## Proton affinities (computed, gas phase, 298.15 K, ±0.02 eV)

### SN1CCN(S)CC1

| ion formed | atom | proton affinity (eV) |
| --- | --- | --- |
| SN1CC[NH+](S)CC1 | N | 9.192 |
| SN1CCN([SH2+])CC1 | S | 8.201 |

### C#CC1CN(F)CCO1

| ion formed | atom | proton affinity (eV) |
| --- | --- | --- |
| C#CC1C[NH+](F)CCO1 | N | 8.972 |
| C#CC1CN(F)CC[OH+]1 | O | 8.164 |